Effects of one substituent, computed (gas phase, 298.15 K, ±2 kJ/mol)

Bond dissociation enthalpy

substituent,molecule,product,bond dissociation enthalpy (kJ/mol)
methylthio,CSCNC(=O)c1cccc(CO)c1,[CH2]SC + [NH]C(=O)c1cccc(CO)c1,367
formyl,O=CCNC(=O)c1cccc(CO)c1,[CH2]C=O + [NH]C(=O)c1cccc(CO)c1,370
mercapto,O=C(NCS)c1cccc(CO)c1,[NH]C(=O)c1cccc(CO)c1 + [CH2]S,374
acetyl,CC(=O)CNC(=O)c1cccc(CO)c1,[CH2]C(C)=O + [NH]C(=O)c1cccc(CO)c1,379
carboxy,O=C(O)CNC(=O)c1cccc(CO)c1,[CH2]C(=O)O + [NH]C(=O)c1cccc(CO)c1,380
cyclopropyl,O=C(NCC1CC1)c1cccc(CO)c1,[NH]C(=O)c1cccc(CO)c1 + [CH2]C1CC1,385
chloro,O=C(NCCl)c1cccc(CO)c1,[NH]C(=O)c1cccc(CO)c1 + [CH2]Cl,390
methoxy,COCNC(=O)c1cccc(CO)c1,[CH2]OC + [NH]C(=O)c1cccc(CO)c1,396
trifluoromethyl,O=C(NCC(F)(F)F)c1cccc(CO)c1,[NH]C(=O)c1cccc(CO)c1 + [CH2]C(F)(F)F,400
nitro,O=C(NC[N+](=O)[O-])c1cccc(CO)c1,[NH]C(=O)c1cccc(CO)c1 + [CH2][N+](=O)[O-],400
tert-butyl,CC(C)(C)CNC(=O)c1cccc(CO)c1,[CH2]C(C)(C)C + [NH]C(=O)c1cccc(CO)c1,402
hydroxy,O=C(NCO)c1cccc(CO)c1,[NH]C(=O)c1cccc(CO)c1 + [CH2]O,406

substituent,molecule,product,bond dissociation enthalpy (kJ/mol)
4-chlorophenyl,Clc1ccc(C(Cl)Cc2ccco2)cc1,Cl[CH]c1ccc(Cl)cc1 + [CH2]c1ccco1,261
4-fluorophenyl,Fc1ccc(C(Cl)Cc2ccco2)cc1,Fc1ccc([CH]Cl)cc1 + [CH2]c1ccco1,262
cyano,N#CC(Cl)Cc1ccco1,N#C[CH]Cl + [CH2]c1ccco1,276
amino,NC(Cl)Cc1ccco1,N[CH]Cl + [CH2]c1ccco1,302
chloro,ClC(Cl)Cc1ccco1,Cl[CH]Cl + [CH2]c1ccco1,302
methyl,CC(Cl)Cc1ccco1,C[CH]Cl + [CH2]c1ccco1,306
H,ClCCc1ccco1,[CH2]Cl + [CH2]c1ccco1,307
allyl,C=CCC(Cl)Cc1ccco1,C=CC[CH]Cl + [CH2]c1ccco1,308

Proton affinity

substituent,molecule,product,proton affinity (kJ/mol)
nitro,CC(=O)c1ccc([N+](=O)[O-])nn1,CC(=O)c1ccc([N+](=O)[O-])n[nH+]1,853
trifluoromethyl,CC(=O)c1ccc(C(F)(F)F)nn1,CC(=O)c1ccc(C(F)(F)F)n[nH+]1,871
carboxy,CC(=O)c1ccc(C(=O)O)nn1,CC(=O)c1ccc(C(=O)O)n[nH+]1,880
formyl,CC(=O)c1ccc(C=O)nn1,CC(=O)c1ccc(C=O)n[nH+]1,884
chloro,CC(=O)c1ccc(Cl)nn1,CC(=O)c1ccc(Cl)n[nH+]1,888
hydroxy,CC(=O)c1ccc(O)nn1,CC(=O)c1ccc(O)n[nH+]1,905
H,CC(=O)c1cccnn1,CC(=O)c1cccn[nH+]1,906
mercapto,CC(=O)c1ccc(S)nn1,CC(=O)c1ccc(S)n[nH+]1,908
methyl,CC(=O)c1ccc(C)nn1,CC(=O)c1ccc(C)n[nH+]1,923
methylthio,CSc1ccc(C(C)=O)nn1,CSc1ccc(C(C)=O)[nH+]n1,924
cyclopropyl,CC(=O)c1ccc(C2CC2)nn1,CC(=O)c1ccc(C2CC2)n[nH+]1,928
phenyl,CC(=O)c1ccc(-c2ccccc2)nn1,CC(=O)c1ccc(-c2ccccc2)n[nH+]1,932